**Effects of one substituent, computed (isolated molecules, 298.15 K, ±0.5 kcal/mol)**

Bond dissociation enthalpy

substituent: molecule | product | bond dissociation enthalpy (kcal/mol)
- bromo: BrC1CCN(Br)CC1 | BrC1[CH]CN(Br)CC1 + [H] | 97.5
- tert-butyl: CC(C)(C)C1CCN(Br)CC1 | CC(C)(C)C1[CH]CN(Br)CC1 + [H] | 99.6
- isopropyl: CC(C)C1CCN(Br)CC1 | CC(C)C1[CH]CN(Br)CC1 + [H] | 99.7
- acetyl: CC(=O)C1CCN(Br)CC1 | CC(=O)C1[CH]CN(Br)CC1 + [H] | 100.1
- methyl: CC1CCN(Br)CC1 | CC1[CH]CN(Br)CC1 + [H] | 100.4
- dimethylamino: CN(C)C1CCN(Br)CC1 | CN(C)C1[CH]CN(Br)CC1 + [H] | 100.5
- carboxy: O=C(O)C1CCN(Br)CC1 | O=C(O)C1[CH]CN(Br)CC1 + [H] | 100.9
- trifluoromethyl: FC(F)(F)C1CCN(Br)CC1 | FC(F)(F)C1[CH]CN(Br)CC1 + [H] | 101.4

Loss of hydrogen from the alcohol

substituent: molecule | product | reaction enthalpy (kcal/mol)
- amino: NC(=O)CC(N)O | NC(=O)CC(N)=O + [H][H] | 2.5
- 4-fluorophenyl: NC(=O)CC(O)c1ccc(F)cc1 | NC(=O)CC(=O)c1ccc(F)cc1 + [H][H] | 14.5
- phenyl: NC(=O)CC(O)c1ccccc1 | NC(=O)CC(=O)c1ccccc1 + [H][H] | 14.7
- methyl: CC(O)CC(N)=O | CC(=O)CC(N)=O + [H][H] | 16.0
- methoxymethyl: COCC(O)CC(N)=O | COCC(=O)CC(N)=O + [H][H] | 18.9
- H: NC(=O)CCO | NC(=O)CC=O + [H][H] | 19.6
- carboxymethyl: NC(=O)CC(O)CC(=O)O | NC(=O)CC(=O)CC(=O)O + [H][H] | 19.9
- chloromethyl: NC(=O)CC(O)CCl | NC(=O)CC(=O)CCl + [H][H] | 21.1

Proton affinity

substituent: molecule | product | proton affinity (kcal/mol)
- cyano: COOC(=O)CC#N | CO[OH+]C(=O)CC#N | 162.6
- trifluoromethoxy: COOC(=O)COC(F)(F)F | CO[OH+]C(=O)COC(F)(F)F | 167.2
- fluoro: COOC(=O)CF | CO[OH+]C(=O)CF | 168.1
- phenoxy: COOC(=O)COc1ccccc1 | CO[OH+]C(=O)COc1ccccc1 | 177.5
- methoxy: COCC(=O)OOC | COCC(=O)[OH+]OC | 179.2
- 2-furyl: COOC(=O)Cc1ccco1 | CO[OH+]C(=O)Cc1ccco1 | 182.2
- hydroxymethyl: COOC(=O)CCO | CO[OH+]C(=O)CCO | 186.5